Enthalpies of homolysis, computed (isolated molecules, 298.15 K, machine-learned potential, ±0.4 kcal/mol):

CC(C)(C)C#CCO

| bond | radicals formed | enthalpy of homolysis (kcal/mol) |
| --- | --- | --- |
| C-C | tert-butyl radical (C[C](C)C) + [C]#CCO | 122.0 |
| C-C | [C]#CC(C)(C)C + [CH2]O | 119.0 |
| O-H | CC(C)(C)C#CC[O] + hydrogen atom ([H]) | 106.0 |
| C-H | [CH2]C(C)(C)C#CCO + hydrogen atom ([H]) | 103.2 |
| C-H | CC(C)(C)C#C[CH]O + hydrogen atom ([H]) | 83.6 |
| C-O | [CH2]C#CC(C)(C)C + hydroxyl radical ([OH]) | 80.7 |
| C-C | methyl radical ([CH3]) + C[C](C)C#CCO | 76.6 |

CC(C)(C)CC#CCO

| bond | radicals formed | enthalpy of homolysis (kcal/mol) |
| --- | --- | --- |
| C-C | [CH2]C(C)(C)C + [C]#CCO | 126.6 |
| C-C | [C]#CCC(C)(C)C + [CH2]O | 119.3 |
| O-H | CC(C)(C)CC#CC[O] + hydrogen atom ([H]) | 106.0 |
| C-H | [CH2]C(C)(C)CC#CCO + hydrogen atom ([H]) | 102.8 |
| C-H | CC(C)(C)[CH]C#CCO + hydrogen atom ([H]) | 89.9 |
| C-C | methyl radical ([CH3]) + C[C](C)CC#CCO | 88.9 |
| C-H | CC(C)(C)CC#C[CH]O + hydrogen atom ([H]) | 83.5 |
| C-O | [CH2]C#CCC(C)(C)C + hydroxyl radical ([OH]) | 80.6 |
| C-C | tert-butyl radical (C[C](C)C) + [CH2]C#CCO | 77.0 |

CC(C)C#CCCl

| bond | radicals formed | enthalpy of homolysis (kcal/mol) |
| --- | --- | --- |
| C-C | isopropyl radical (C[CH]C) + [C]#CCCl | 124.1 |
| C-C | [C]#CC(C)C + [CH2]Cl | 119.9 |
| C-H | [CH2]C(C)C#CCCl + hydrogen atom ([H]) | 102.8 |
| C-H | CC(C)C#C[CH]Cl + hydrogen atom ([H]) | 86.8 |
| C-H | C[C](C)C#CCCl + hydrogen atom ([H]) | 85.9 |
| C-C | methyl radical ([CH3]) + C[CH]C#CCCl | 77.5 |
| C-Cl | [CH2]C#CC(C)C + chlorine atom ([Cl]) | 70.1 |

CCC#CCBr

| bond | radicals formed | enthalpy of homolysis (kcal/mol) |
| --- | --- | --- |
| C-C | ethyl radical ([CH2]C) + [C]#CCBr | 125.5 |
| C-C | [C]#CCC + [CH2]Br | 121.8 |
| C-H | [CH2]CC#CCBr + hydrogen atom ([H]) | 102.5 |
| C-H | CCC#C[CH]Br + hydrogen atom ([H]) | 88.0 |
| C-H | C[CH]C#CCBr + hydrogen atom ([H]) | 87.8 |
| C-C | methyl radical ([CH3]) + [CH2]C#CCBr | 78.3 |
| C-Br | [CH2]C#CCC + bromine atom ([Br]) | 57.0 |

CCC#CCC(=O)O

| bond | radicals formed | enthalpy of homolysis (kcal/mol) |
| --- | --- | --- |
| C-C | ethyl radical ([CH2]C) + [C]#CCC(=O)O | 125.1 |
| C-C | [C]#CCC + [CH2]C(=O)O | 118.2 |
| O-H | CCC#CCC([O])=O + hydrogen atom ([H]) | 109.2 |
| C-O | CCC#CC[C]=O + hydroxyl radical ([OH]) | 108.8 |
| C-H | [CH2]CC#CCC(=O)O + hydrogen atom ([H]) | 102.5 |
| C-H | C[CH]C#CCC(=O)O + hydrogen atom ([H]) | 88.6 |
| C-H | CCC#C[CH]C(=O)O + hydrogen atom ([H]) | 84.5 |
| C-C | methyl radical ([CH3]) + [CH2]C#CCC(=O)O | 79.0 |
| C-C | [CH2]C#CCC + O=[C]O | 79.0 |

CCC#CCCO

| bond | radicals formed | enthalpy of homolysis (kcal/mol) |
| --- | --- | --- |
| C-C | [C]#CCC + [CH2]CO | 125.7 |
| C-C | ethyl radical ([CH2]C) + [C]#CCCO | 123.9 |
| O-H | CCC#CCC[O] + hydrogen atom ([H]) | 105.9 |
| C-H | [CH2]CC#CCCO + hydrogen atom ([H]) | 102.3 |
| C-O | [CH2]CC#CCC + hydroxyl radical ([OH]) | 96.3 |
| C-H | CCC#CC[CH]O + hydrogen atom ([H]) | 95.6 |
| C-H | CCC#C[CH]CO + hydrogen atom ([H]) | 90.2 |
| C-H | C[CH]C#CCCO + hydrogen atom ([H]) | 88.5 |
| C-C | methyl radical ([CH3]) + [CH2]C#CCCO | 78.7 |
| C-C | [CH2]C#CCC + [CH2]O | 76.5 |

CCC#CCOC

| bond | radicals formed | enthalpy of homolysis (kcal/mol) |
| --- | --- | --- |
| C-C | ethyl radical ([CH2]C) + [C]#CCOC | 124.0 |
| C-C | [C]#CCC + [CH2]OC | 118.9 |
| C-H | [CH2]CC#CCOC + hydrogen atom ([H]) | 102.3 |
| C-H | [CH2]OCC#CCC + hydrogen atom ([H]) | 96.7 |
| C-H | C[CH]C#CCOC + hydrogen atom ([H]) | 88.5 |
| C-H | CCC#C[CH]OC + hydrogen atom ([H]) | 85.5 |
| C-O | CCC#CC[O] + methyl radical ([CH3]) | 84.5 |
| C-C | methyl radical ([CH3]) + [CH2]C#CCOC | 78.7 |
| C-O | [CH2]C#CCC + methoxy radical (C[O]) | 72.0 |

CCC#CCOC(C)=O

| bond | radicals formed | enthalpy of homolysis (kcal/mol) |
| --- | --- | --- |
| C-C | ethyl radical ([CH2]C) + [C]#CCOC(C)=O | 125.1 |
| C-C | [C]#CCC + [CH2]OC(C)=O | 120.9 |
| C-H | [CH2]CC#CCOC(C)=O + hydrogen atom ([H]) | 102.4 |
| C-O | CCC#CC[O] + acetyl radical (C[C]=O) | 99.9 |
| C-H | [CH2]C(=O)OCC#CCC + hydrogen atom ([H]) | 98.6 |
| C-C | CCC#CCO[C]=O + methyl radical ([CH3]) | 94.4 |
| C-H | C[CH]C#CCOC(C)=O + hydrogen atom ([H]) | 88.6 |
| C-H | CCC#C[CH]OC(C)=O + hydrogen atom ([H]) | 87.2 |
| C-C | methyl radical ([CH3]) + [CH2]C#CCOC(C)=O | 78.8 |
| C-O | [CH2]C#CCC + CC([O])=O | 74.5 |